Enthalpies of homolysis, calculated (isolated molecules, 298.15 K, some bonds left out, ±0.5 kcal/mol)

CSCC(N=O)OC(C)=O

bond: radicals formed; enthalpy of homolysis (kcal/mol)
C-S: [CH3] (methyl radical) + CC(=O)OC(C[S])N=O; 74.1
C-S: C[S] + [CH2]C(N=O)OC(C)=O; 71.7
C-C: [CH2]SC + CC(=O)O[CH]N=O; 56.0
C-N: CSC[CH]OC(C)=O + [N]=O; 37.9
C-O: CSC[CH]N=O + CC([O])=O; 58.2
C-C: CSCC(N=O)O[C]=O + [CH3] (methyl radical); 96.3
C-H: [CH2]SCC(N=O)OC(C)=O + [H] (hydrogen atom); 93.9
C-H: CS[CH]C(N=O)OC(C)=O + [H] (hydrogen atom); 93.0
C-H: CSC[C](N=O)OC(C)=O + [H] (hydrogen atom); 71.0
C-H: [CH2]C(=O)OC(CSC)N=O + [H] (hydrogen atom); 98.7

CSCC(N=O)c1ccccc1

C-S: [CH3] (methyl radical) + O=NC(C[S])c1ccccc1; 74.3
C-C: [CH2]SC + O=N[CH]c1ccccc1; 48.9
C-N: CSC[CH]c1ccccc1 + [N]=O; 26.6
C-C: CSC[CH]N=O + [c]1ccccc1 (phenyl radical); 70.8
C-H: [CH2]SCC(N=O)c1ccccc1 + [H] (hydrogen atom); 94.2
C-H: CSC[C](N=O)c1ccccc1 + [H] (hydrogen atom); 64.4
C-H: CSCC(N=O)c1[c]cccc1 + [H] (hydrogen atom); 112.9
C-H: CSCC(N=O)c1c[c]ccc1 + [H] (hydrogen atom); 112.8
C-H: CSCC(N=O)c1cc[c]cc1 + [H] (hydrogen atom); 112.9

CSCCN=O

C-S: [CH3] (methyl radical) + O=NCC[S]; 73.4
C-S: C[S] + [CH2]CN=O; 70.9
C-C: [CH2]SC + [CH2]N=O; 51.7
C-N: [CH2]CSC + [N]=O; 38.4
C-H: [CH2]SCCN=O + [H] (hydrogen atom); 93.4
C-H: CS[CH]CN=O + [H] (hydrogen atom); 88.8
C-H: CSC[CH]N=O + [H] (hydrogen atom); 67.5

C[Si](C)(C)C(CC1CC1)N=O

C-Si: [CH3] (methyl radical) + C[Si](C)C(CC1CC1)N=O; 91.6
C-Si: C[Si](C)C + O=N[CH]CC1CC1; 60.7
C-C: C[Si](C)(C)[CH]N=O + [CH2]C1CC1; 54.8
C-C: [CH2]C(N=O)[Si](C)(C)C + [CH]1CC1; 94.8
C-N: C[Si](C)(C)[CH]CC1CC1 + [N]=O; 40.0
C-H: [CH2][Si](C)(C)C(CC1CC1)N=O + [H] (hydrogen atom); 101.2
C-H: C[Si](C)(C)[C](CC1CC1)N=O + [H] (hydrogen atom); 67.7
C-H: C[Si](C)(C)C([CH]C1CC1)N=O + [H] (hydrogen atom); 93.0
C-H: C[Si](C)(C)C(C[C]1CC1)N=O + [H] (hydrogen atom); 106.1
C-H: C[Si](C)(C)C(CC1[CH]C1)N=O + [H] (hydrogen atom); 108.8

C[Si](C)(C)CCN=O

C-Si: [CH3] (methyl radical) + C[Si](C)CCN=O; 93.1
C-Si: C[Si](C)C + [CH2]CN=O; 90.0
C-C: [CH2][Si](C)(C)C + [CH2]N=O; 58.5
C-N: [CH2]C[Si](C)(C)C + [N]=O; 38.7
C-H: [CH2][Si](C)(C)CCN=O + [H] (hydrogen atom); 101.7
C-H: C[Si](C)(C)[CH]CN=O + [H] (hydrogen atom); 97.3
C-H: C[Si](C)(C)C[CH]N=O + [H] (hydrogen atom); 67.2

Cc1ccc(C(C)N=O)cc1

C-C: [CH3] (methyl radical) + CC(N=O)c1cc[c]cc1; 103.5
C-C: Cc1cc[c]cc1 + C[CH]N=O; 71.9
C-C: Cc1ccc([CH]N=O)cc1 + [CH3] (methyl radical); 57.1
C-N: C[CH]c1ccc(C)cc1 + [N]=O; 28.0
C-H: [CH2]c1ccc(C(C)N=O)cc1 + [H] (hydrogen atom); 89.4
C-H: Cc1[c]cc(C(C)N=O)cc1 + [H] (hydrogen atom); 112.5
C-H: Cc1c[c]c(C(C)N=O)cc1 + [H] (hydrogen atom); 112.3
C-H: C[C](N=O)c1ccc(C)cc1 + [H] (hydrogen atom); 64.8

Cc1ccc(CC(CCl)N=O)cc1

C-C: [CH3] (methyl radical) + O=NC(CCl)Cc1cc[c]cc1; 103.5
C-C: [CH2]c1ccc(C)cc1 + O=N[CH]CCl; 49.5
C-C: Cc1ccc(C[CH]N=O)cc1 + [CH2]Cl; 58.1
C-Cl: [CH2]C(Cc1ccc(C)cc1)N=O + [Cl] (chlorine atom); 82.8
C-N: Cc1ccc(C[CH]CCl)cc1 + [N]=O; 37.9
C-H: [CH2]c1ccc(CC(CCl)N=O)cc1 + [H] (hydrogen atom); 91.4
C-H: Cc1[c]cc(CC(CCl)N=O)cc1 + [H] (hydrogen atom); 112.5
C-H: Cc1c[c]c(CC(CCl)N=O)cc1 + [H] (hydrogen atom); 112.2
C-H: Cc1ccc([CH]C(CCl)N=O)cc1 + [H] (hydrogen atom); 88.6
C-H: Cc1ccc(C[C](CCl)N=O)cc1 + [H] (hydrogen atom); 67.9
C-H: Cc1ccc(CC([CH]Cl)N=O)cc1 + [H] (hydrogen atom); 96.5

N#CC(CCl)N=O

C-C: [C]#N + O=N[CH]CCl; 83.7
C-C: N#C[CH]N=O + [CH2]Cl; 55.4
C-N: N#C[CH]CCl + [N]=O; 26.8
C-H: N#C[C](CCl)N=O + [H] (hydrogen atom); 68.4